Reaction energies, computed (gas phase, 298.15 K, ±3 kJ/mol):

reaction: ΔH (kJ/mol); ΔG (kJ/mol)
O=C(O)N1CCN(CO)CC1 + methanol, CO -> COC(=O)N1CCN(CO)CC1 + water, O: -17.3; -12.3
O=C(O)N1CCN(CO)CC1 + chlorine, ClCl -> O=C(O)N1CCN(CO)CC1Cl + hydrogen chloride, Cl: -130.9; -128.1
O=C(O)N1CCN(Cl)CC1 + chlorine, ClCl -> O=C(O)N1CCN(Cl)CC1Cl + hydrogen chloride, Cl: -126.2; -123.5
O=C(O)N1CCN(Cl)CC1 + methylamine, CN -> CNC(=O)N1CCN(Cl)CC1 + water, O: -12.1; -7.2
O=C(O)N1CCN([N+](=O)[O-])CC1 + chlorine, ClCl -> O=C(O)N1CCN([N+](=O)[O-])CC1Cl + hydrogen chloride, Cl: -126.1; -123.1
O=C(O)N1CCN([N+](=O)[O-])CC1 + methylamine, CN -> CNC(=O)N1CCN([N+](=O)[O-])CC1 + water, O: -13.9; -8.6
O=C(O)N1CCN(c2ccccc2)CC1 + chlorine, ClCl -> O=C(O)N1CCN(c2ccccc2Cl)CC1 + hydrogen chloride, Cl: -134.9; -129.9
O=C(O)N1CCN(c2ccccc2)CC1 + chlorine, ClCl -> O=C(O)N1CCN(c2ccccc2)CC1Cl + hydrogen chloride, Cl: -139.8; -134.2
O=CN1CCN(Br)CC1 + chlorine, ClCl -> O=CN1CCN(Br)C(Cl)C1 + hydrogen chloride, Cl: -138.8; -136.0
O=CN1CCN(Br)CC1 + hydrogen peroxide, OO -> O=C(O)N1CCN(Br)CC1 + water, O: -349.1; -343.9
O=CN1CCN(C(=O)O)CC1 + chlorine, ClCl -> O=CN1CCN(C(=O)O)CC1Cl + hydrogen chloride, Cl: -129.5; -126.2
O=CN1CCN(C(=O)O)CC1 + methanol, CO -> COC(=O)N1CCN(C=O)CC1 + water, O: -17.5; -12.6
O=CN1CCN(C(F)(F)F)CC1 + chlorine, ClCl -> O=CN1CCN(C(F)(F)F)C(Cl)C1 + hydrogen chloride, Cl: -129.3; -126.0
O=CN1CCN(C(F)(F)F)CC1 + hydrogen peroxide, OO -> O=C(O)N1CCN(C(F)(F)F)CC1 + water, O: -344.6; -339.0
O=CN1CCN(C2CC2)CC1 + hydrogen, [H][H] -> CC(C)N1CCN(C=O)CC1: -144.8; -112.0
O=CN1CCN(C2CC2)CC1 + chlorine, ClCl -> O=CN1CCN(C2CC2)CC1Cl + hydrogen chloride, Cl: -130.2; -128.1
O=CN1CCN(C=O)CC1 + chlorine, ClCl -> O=CN1CCN(C=O)C(Cl)C1 + hydrogen chloride, Cl: -127.8; -124.9
O=CN1CCN(C=O)CC1 + hydrogen peroxide, OO -> O=CN1CCN(C(=O)O)CC1 + water, O: -343.9; -338.2
O=CN1CCN(CO)CC1 + chlorine, ClCl -> O=CN1CCN(C(O)Cl)CC1 + hydrogen chloride, Cl: -151.0; -148.5
O=CN1CCN(CO)CC1 + chlorine, ClCl -> O=CN1CCN(CO)CC1Cl + hydrogen chloride, Cl: -129.7; -127.7
O=CN1CCN(Cl)CC1 + hydrogen peroxide, OO -> O=C(O)N1CCN(Cl)CC1 + water, O: -344.3; -338.7
O=CN1CCN(Cl)CC1 + chlorine, ClCl -> O=CN1CCN(Cl)CC1Cl + hydrogen chloride, Cl: -122.8; -120.5
O=CN1CCN(F)CC1 + chlorine, ClCl -> O=CN1CCN(F)CC1Cl + hydrogen chloride, Cl: -122.4; -120.3
O=CN1CCN(F)CC1 + chlorine, ClCl -> O=CN1CCN(F)C(Cl)C1 + hydrogen chloride, Cl: -128.7; -125.2